Reaction energies (computed, gas phase, 298.15 K, machine-learned potential, ±3 kJ/mol)

reaction: ΔH (kJ/mol)
- Fc1ccc(C2=CC2OC(F)(F)F)cc1 + hydrogen ([H][H]) ⇌ Fc1ccc(C2CC2OC(F)(F)F)cc1: -179.6
- Fc1ccc(C2C=C2)cc1 + chlorine (ClCl) ⇌ Fc1ccc(C2(Cl)C=C2)cc1 + hydrogen chloride (Cl): -140.2
- N#CC1=CC1C1CC1 + water (O) ⇌ N#CC1(O)CC1C1CC1: -137.3
- N#CC1=CC1[SiH3] + hydrogen bromide (Br) ⇌ N#CC1C([SiH3])C1Br: -174.6
- N#CC1C=C1 + water (O) ⇌ N#CC1CC1O: -139.6
- N#CCC1=CC1C1CCC1 + hydrogen ([H][H]) ⇌ N#CCC1CC1C1CCC1: -227.0
- N#CCC1=CC1c1ccc(F)cc1 + water (O) ⇌ N#CCC1(O)CC1c1ccc(F)cc1: -144.8
- N#CCC1=CC1c1ccncc1 + nitric acid (O[N+](=O)[O-]) ⇌ N#CCC1=CC1c1ccncc1[N+](=O)[O-] + water (O): -109.5
- N#CCC1C=C1 + water (O) ⇌ NC(=O)CC1C=C1: -66.7
- N#CCC1C=C1B(O)O + hydrogen bromide (Br) ⇌ N#CCC1C(Br)C1B(O)O: -139.1
- N#CCC1C=C1C1CC1 + hydrogen bromide (Br) ⇌ N#CCC1CC1(Br)C1CC1: -146.0
- N#CCC1C=C1c1ccccc1 + nitric acid (O[N+](=O)[O-]) ⇌ N#CCC1C=C1c1ccccc1[N+](=O)[O-] + water (O): -112.5